## Computed vibrations of O=C(O)c1cc(CCO)c(S)c(/N=C\c2cccc3n[nH]nc23)c1, C16H14N4O3S (gas phase, harmonic)

Harmonic vibrations (cm^-1): 26, 44, 54, 72, 81, 94, 96, 127, 145, 168, 176, 193, 222, 240, 247, 258, 282, 300, 310, 318, 334, 372, 422, 442, 456, 472, 490, 518, 544, 548, 575, 582, 601, 612, 619, 664, 673, 679, 685, 736, 766, 777, 798, 821, 838, 866, 883, 894, 911, 919, 921, 933, 962, 970, 988, 1000, 1013, 1053, 1064, 1083, 1087, 1097, 1140, 1162, 1174, 1190, 1203, 1249, 1254, 1262, 1270, 1285, 1328, 1331, 1350, 1363, 1380, 1389, 1413, 1421, 1432, 1448, 1464, 1480, 1488, 1514, 1521, 1543, 1610, 1613, 1641, 1647, 1671, 1790, 2681, 3028, 3041, 3076, 3109, 3124, 3173, 3193, 3199, 3212, 3218, 3492, 3780, 3838
Zero-point energy: 179.1 kcal/mol
Entropy at 298.15 K (vibrations below 60 cm^-1 counted as 60): 616.7 J/(mol K)
Rotational constants (GHz): 0.281, 0.211, 0.187